Computed enthalpies of homolysis (isolated molecules, 298.15 K, some bonds left out, machine-learned potential, ±0.5 kcal/mol)

**ON=Cn1cnnc1**

| bond | radicals formed | enthalpy of homolysis (kcal/mol) |
| --- | --- | --- |
| C-H | ON=Cn1[c]nnc1 + hydrogen atom ([H]) | 118.5 |
| C-H | ON=[C]n1cnnc1 + hydrogen atom ([H]) | 108.4 |
| C-N | [CH]=NO + C1=NN=C[N]1 | 94.9 |
| O-H | [O]N=Cn1cnnc1 + hydrogen atom ([H]) | 87.4 |
| N-O | hydroxyl radical ([OH]) + [N]=Cn1cnnc1 | 64.8 |

**OCC1CCC(F)C1**

| bond | radicals formed | enthalpy of homolysis (kcal/mol) |
| --- | --- | --- |
| C-F | OCC1C[CH]CC1 + fluorine atom ([F]) | 113.5 |
| O-H | [O]CC1CCC(F)C1 + hydrogen atom ([H]) | 105.1 |
| C-H | OCC1CC[C](F)C1 + hydrogen atom ([H]) | 99.2 |
| C-H | OCC1[CH]C(F)CC1 + hydrogen atom ([H]) | 98.4 |
| C-H | OCC1C[CH]C(F)C1 + hydrogen atom ([H]) | 98.0 |
| C-H | OCC1[CH]CC(F)C1 + hydrogen atom ([H]) | 97.6 |
| C-H | OC[C]1CCC(F)C1 + hydrogen atom ([H]) | 96.5 |
| C-O | hydroxyl radical ([OH]) + [CH2]C1CCC(F)C1 | 94.6 |
| C-H | O[CH]C1CCC(F)C1 + hydrogen atom ([H]) | 93.8 |
| C-C | [CH2]O + FC1C[CH]CC1 | 84.1 |

**CS(=O)(=O)CC(N)=S**

| bond | radicals formed | enthalpy of homolysis (kcal/mol) |
| --- | --- | --- |
| C-H | [CH2]S(=O)(=O)CC(N)=S + hydrogen atom ([H]) | 104.9 |
| C-N | CS(=O)(=O)C[C]=S + amino radical ([NH2]) | 101.9 |
| N-H | CS(=O)(=O)CC([NH])=S + hydrogen atom ([H]) | 98.7 |
| C-H | CS(=O)(=O)[CH]C(N)=S + hydrogen atom ([H]) | 93.0 |
| C-C | [CH2]S(C)(=O)=O + N[C]=S | 89.3 |
| C-S | methyl radical ([CH3]) + NC(=S)C[S](=O)=O | 74.4 |
| C-S | C[S](=O)=O + [CH2]C(N)=S | 63.8 |

**CC1CCCC(Cl)N1**

| bond | radicals formed | enthalpy of homolysis (kcal/mol) |
| --- | --- | --- |
| C-H | [CH2]C1CCCC(Cl)N1 + hydrogen atom ([H]) | 106.7 |
| C-H | CC1[CH]CCC(Cl)N1 + hydrogen atom ([H]) | 100.6 |
| N-H | CC1CCCC(Cl)[N]1 + hydrogen atom ([H]) | 100.3 |
| C-H | CC1C[CH]CC(Cl)N1 + hydrogen atom ([H]) | 99.8 |
| C-H | CC1CCC[C](Cl)N1 + hydrogen atom ([H]) | 95.0 |
| C-H | C[C]1CCCC(Cl)N1 + hydrogen atom ([H]) | 92.8 |
| C-C | methyl radical ([CH3]) + ClC1CCC[CH]N1 | 85.5 |
| C-Cl | CC1CCC[CH]N1 + chlorine atom ([Cl]) | 83.8 |